# Enthalpies of homolysis of CCc1cc[nH]c1, computed (gas phase, 298.15 K, ±0.019 eV)

bond  radicals formed                          enthalpy of homolysis (eV)
C-C   methyl radical, [CH3] + [CH2]c1cc[nH]c1  3.378
C-C   ethyl radical, [CH2]C + [c]1cc[nH]c1     4.680
C-H   [CH2]Cc1cc[nH]c1 + hydrogen atom, [H]    4.397
C-H   C[CH]c1cc[nH]c1 + hydrogen atom, [H]     3.815
C-H   CCc1[c]c[nH]c1 + hydrogen atom, [H]      5.161
C-H   CCc1c[c][nH]c1 + hydrogen atom, [H]      5.176
N-H   CCC1=C[N]C=C1 + hydrogen atom, [H]       4.053
C-H   CCc1[c][nH]cc1 + hydrogen atom, [H]      5.192